## Electron affinities of radicals (calculated, isolated molecules, 298.15 K, machine-learned potential, ±0.7 kcal/mol)

| radical | anion | electron affinity (kcal/mol) |
| --- | --- | --- |
| [NH]CNNCc1ccc(N=Cc2ccc3nccnc3c2)cc1Br | [NH-]CNNCc1ccc(N=Cc2ccc3nccnc3c2)cc1Br | 31.8 |
| NC[N]NCc1ccc(N=Cc2ccc3nccnc3c2)cc1Br | NC[N-]NCc1ccc(N=Cc2ccc3nccnc3c2)cc1Br | 32.5 |
| NCN[N]Cc1ccc(N=Cc2ccc3nccnc3c2)cc1Br | NCN[N-]Cc1ccc(N=Cc2ccc3nccnc3c2)cc1Br | 34.4 |
| C=C(C)C(Cl)CCC[NH] | C=C(C)C(Cl)CCC[NH-] | 25.9 |
| [CH2]C(=O)OC1CCCCC1C | [CH2-]C(=O)OC1CCCCC1C | 41.1 |
| [CH2]S(=O)(=O)c1cc(C)no1 | [CH2-]S(=O)(=O)c1cc(C)no1 | 64.1 |